## Geometry of NC[C@@H](Oc1cncs1)S[C@H]1CS[C@@H]1CCO, C10H16N2O2S3, computed (gas phase, Å, at the energy minimum)

Rotational constants (GHz): 0.426, 0.278, 0.209

33
NC[C@@H](Oc1cncs1)S[C@H]1CS[C@@H]1CCO C10H16N2O2S3
N 0.19 -3.29 2.15
C 1.05 -2.23 1.67
C 0.70 -1.91 0.24
O -0.65 -1.45 0.27
C -1.31 -1.43 -0.91
C -0.92 -1.73 -2.19
N -1.91 -1.58 -3.13
C -3.02 -1.17 -2.59
S -2.96 -0.93 -0.88
S 1.83 -0.71 -0.53
C 1.41 0.79 0.38
C 2.48 1.44 1.25
S 1.82 3.10 0.84
C 1.14 2.01 -0.50
C -0.27 2.23 -1.02
C -1.36 2.37 0.02
O -1.33 3.61 0.71
H -0.76 -2.96 2.24
H 0.48 -3.60 3.07
H 2.09 -2.57 1.69
H 1.00 -1.30 2.26
H 0.77 -2.81 -0.37
H 0.06 -2.03 -2.49
H -3.93 -0.99 -3.14
H 0.52 0.58 0.98
H 3.48 1.33 0.84
H 2.48 1.19 2.31
H 1.85 2.04 -1.32
H -0.28 3.12 -1.66
H -0.50 1.37 -1.66
H -1.33 1.54 0.73
H -2.33 2.33 -0.47
H -0.51 3.64 1.22